**Conformers, computed (isolated molecules, atoms numbered as in the SMILES, hydrogens last, ±0.1 kcal/mol)**

**Fc1cccc2c1SCCCC2**

conformer	shape	relative energy (kcal/mol)
1	differs in other angles	0.00
2	differs in other angles	1.79

**Fc1cccc2nc(CCC3CCCCC3)ncc12**

conformer	shape	relative energy (kcal/mol)
1	N7-C8-C9-C10 115°; C8-C9-C10-C11 -56°; C9-C10-C11-C12 -57°; C10 on C11 equatorial	0.00
2	N7-C8-C9-C10 -64°; C8-C9-C10-C11 -55°; C9-C10-C11-C12 -58°; C10 on C11 equatorial	0.58
3	N7-C8-C9-C10 -91°; C8-C9-C10-C11 174°; C9-C10-C11-C12 -173°; C10 on C11 equatorial	0.86
4	N7-C8-C9-C10 130°; C8-C9-C10-C11 -80°; C9-C10-C11-C12 -174°; C10 on C11 equatorial	1.28
5	N7-C8-C9-C10 -49°; C8-C9-C10-C11 -79°; C9-C10-C11-C12 -175°; C10 on C11 equatorial	1.50

**Fc1ccccc1CO[C@H](Cc1nnsn1)OCCl**

conformer	shape	relative energy (kcal/mol)
1	C6-C7-C8-O9 -44°; C7-C8-O9-C10 -96°; C8-O9-C10-C11 53°; O9-C10-C11-C12 61°; C10-C11-C12-N13 -150°	0.00
2	C6-C7-C8-O9 -1°; C7-C8-O9-C10 160°; C8-O9-C10-C11 55°; O9-C10-C11-C12 172°; C10-C11-C12-N13 -64°	0.36
3	C6-C7-C8-O9 -32°; C7-C8-O9-C10 -85°; C8-O9-C10-C11 -168°; O9-C10-C11-C12 174°; C10-C11-C12-N13 -72°	0.52
4	C6-C7-C8-O9 -4°; C7-C8-O9-C10 174°; C8-O9-C10-C11 -170°; O9-C10-C11-C12 61°; C10-C11-C12-N13 63°	0.69
5	C6-C7-C8-O9 -105°; C7-C8-O9-C10 72°; C8-O9-C10-C11 -169°; O9-C10-C11-C12 -66°; C10-C11-C12-N13 -85°	0.89

**Fc1ccccc1Cc1cnc(OC(F)(F)F)s1**

conformer	shape	relative energy (kcal/mol)
1	C6-C7-C8-C9 101°; C7-C8-C9-C10 114°; N11-C12-O13-C14 -2°; C12-O13-C14-F15 -179°	0.00
2	C6-C7-C8-C9 57°; C7-C8-C9-C10 -113°; N11-C12-O13-C14 0°; C12-O13-C14-F15 -61°	0.19
3	C6-C7-C8-C9 96°; C7-C8-C9-C10 -5°; N11-C12-O13-C14 -2°; C12-O13-C14-F15 -60°	0.20
4	C6-C7-C8-C9 -91°; C7-C8-C9-C10 113°; N11-C12-O13-C14 -123°; C12-O13-C14-F15 -70°	0.94

**Fc1ccnc(/N=C\c2cccc3ncccc23)n1**

conformer	shape	relative energy (kcal/mol)
1	N5-C6-N7-C8 59°; N7-C8-C9-C10 -128°	0.00
2	N5-C6-N7-C8 71°; N7-C8-C9-C10 50°	0.07

**Fc1ccncc1/C=C/C1CCCCCC1**

conformer	shape	relative energy (kcal/mol)
1	C6-C7-C8-C9 -178°; C8-C9-C10-C11 -119°	0.00
2	C6-C7-C8-C9 26°; C8-C9-C10-C11 -121°	0.05
3	C6-C7-C8-C9 -179°; C8-C9-C10-C11 10°	0.67
4	C6-C7-C8-C9 -29°; C8-C9-C10-C11 12°	1.04
5	C6-C7-C8-C9 -24°; C8-C9-C10-C11 115°	3.00